Geometry, calculated (gas phase, Å, at the energy minimum)

CP(C)N1CC[C@H]2CCNC[C@H]21, C9H19N2P

31
C9H19N2P
H 2.0881 -1.3593 0.8555
C -0.5839 0.7491 1.5913
C -0.9137 0.9997 -0.7690
H -0.7053 1.7153 -1.5667
C 1.2775 -0.9923 1.4835
H -1.5016 -2.4393 2.6297
H -0.5569 -0.1971 -3.2703
H -0.3315 1.2487 2.5286
H 1.7089 -0.7310 2.4542
H 1.4459 1.0758 0.9599
H -0.0118 -2.3869 0.7948
H 2.4660 1.8037 -1.8389
N 0.2311 0.1142 -0.5069
H -0.4319 -1.3347 3.4775
H -0.6258 2.6588 0.5885
P 1.3383 -0.3516 -1.7039
H -2.3457 -0.0760 2.5155
C -0.8129 -1.6063 2.4886
H -1.7808 0.4108 -1.0778
N 0.3210 -2.0657 1.6967
H -0.3261 -1.8429 -2.6432
H -2.2257 1.9210 0.7267
C 0.6886 0.2807 0.8818
H 2.4695 0.9641 -3.3871
C 1.8533 1.2176 -2.5232
C -1.5347 -0.4162 1.8670
C 0.1850 -0.9482 -2.9951
H -1.9917 -0.7419 0.9286
H 0.7602 -1.2090 -3.8834
C -1.1686 1.7130 0.5631
H 1.0151 1.8258 -2.8659

Rotational constants (GHz): 1.365, 0.612, 0.528

CCCC(=O)OCC1CC1, C8H14O2

24
C8H14O2
C -1.9842 0.3258 1.7234
H -1.8508 2.3208 2.6869
C 0.2213 -0.1703 -0.5267
C -1.6998 0.8892 0.3693
H -2.7890 1.0919 3.6461
H -1.0220 1.7382 0.4389
H 2.4559 -2.1979 -2.1768
H 3.4475 -0.0945 -3.0630
C 2.1453 -1.2378 -1.7630
H 2.1255 0.8385 -2.3698
C 2.3971 -0.1331 -2.7792
H -2.6806 -0.5012 1.7369
H 0.0302 -1.4179 -2.2308
H 0.5019 -2.2296 -0.7576
O 0.9470 0.5957 0.0560
H -2.6153 1.1921 -0.1338
H 2.7451 -1.0621 -0.8704
O -1.1216 -0.1082 -0.4967
C 0.6827 -1.3369 -1.3610
H 1.8122 -0.2985 -3.6849
H 0.0599 0.7167 2.4654
H -0.8634 -0.5167 3.4438
C -0.8980 0.3180 2.7610
C -2.0469 1.2776 2.8858

Rotational constants (GHz): 3.610, 0.591, 0.572

O=C(O)[SiH2]OCOC(F)(F)F, C3H5F3O4Si

16
C3H5F3O4Si
C 1.9554 -1.1941 -0.3560
F -2.2829 1.7164 -1.7352
F -2.7034 0.5200 0.0052
H -0.6969 -1.7486 -0.8175
H 0.9105 1.3684 0.8528
H 3.3304 -1.9014 -1.4219
C -0.1273 1.0601 0.9191
O -0.6498 1.3011 -0.3898
O 2.4491 -2.1814 -1.1321
H 0.2448 -2.7222 1.1987
C -1.9731 1.5322 -0.4666
F -2.3341 2.6197 0.2197
H -0.6789 1.6423 1.6519
Si 0.2038 -1.5467 0.3248
O 2.5769 -0.1843 -0.1221
O -0.2245 -0.2814 1.2690

Rotational constants (GHz): 1.941, 0.478, 0.470

Clc1cccc2cccc(CC[C@H]3CCCC[C@@H]4CC[C@H]4C3)c12, C22H27Cl

50
C22H27Cl
C 0.1092 -0.8729 0.3047
C 0.6298 2.6052 2.2375
H -0.2784 -1.7582 -3.8450
C 1.6017 -1.5033 -1.7344
H -3.0611 -3.9088 -2.9578
H 0.2081 0.1104 -0.1679
H -0.6049 -0.2119 2.2220
H -1.0207 -3.6480 -1.5723
C -3.1470 -2.0494 -1.6641
H 1.1032 -0.5953 -2.0856
H -0.1816 -3.5012 -3.9718
C 2.1679 3.0465 -0.1087
C -0.9467 3.6163 3.8338
H -2.0170 -0.6921 0.4796
C 1.4578 1.5558 1.7036
Cl -0.1830 1.2096 4.5255
H -3.9000 -1.2925 -1.8745
H -0.2399 5.8299 1.3800
H 1.6446 0.1002 3.2920
H 2.0728 -1.7520 0.3489
C 1.3563 4.0401 0.3553
C 0.2879 -0.6887 1.8137
H 2.6701 -1.2801 -1.7510
C -0.9966 4.8070 3.0918
H 1.5731 -3.5905 -2.2570
C -2.6376 -2.9144 -2.8313
H 2.0051 -2.5317 -3.5797
H -2.6990 -2.3799 -3.7803
H 0.3560 -1.6738 2.2866
C -1.6959 -1.5774 -1.4215
H -1.5013 -0.6642 -1.9933
C -1.2111 -2.8078 -2.2476
C -1.3014 -1.3883 0.0294
C -0.1616 2.5634 3.4304
C 1.1830 -1.7999 -0.2805
C -0.2361 4.9189 1.9628
C 0.5797 3.8486 1.5239
H -3.4879 -2.6661 -0.8312
H -1.5178 3.5151 4.7443
C -0.0957 -2.6699 -3.2652
C 2.2007 1.8163 0.5708
C 1.5188 0.1361 2.2154
H 2.7699 3.1902 -0.9947
H -1.4346 -2.3433 0.5530
H 1.2920 4.9929 -0.1526
H 0.8279 -2.8316 -0.2006
H 2.8203 1.0210 0.1761
H -1.6216 5.6219 3.4272
C 1.3301 -2.6332 -2.7271
H 2.4127 -0.3189 1.7871

Rotational constants (GHz): 0.404, 0.127, 0.120

Clc1cccc2cccc(CC[C@H]3CCCC[C@@H]4CC[C@@H]4C3)c12, C22H27Cl

50
C22H27Cl
H -4.0942 -0.5001 -0.7338
H 5.3638 4.0783 2.6040
H -3.4119 -3.0828 -0.7676
C 3.0664 2.2547 4.2802
H -1.4988 -5.1069 -1.4388
H 0.7402 0.0572 1.1516
H -0.4053 1.8961 -0.9924
C -1.5428 -1.1502 0.2384
C -3.7156 -0.4132 -1.7560
H -1.2042 -2.5202 -2.7939
H -2.2051 0.8699 0.2864
H -4.4112 0.2502 -2.2728
H 4.7688 3.4120 4.9163
C -0.8815 -4.2124 -1.3629
H -2.5550 -1.4964 0.4599
C 2.2546 2.2742 -0.5301
H -3.3459 -3.8494 -2.3325
H 2.8054 1.9290 5.2758
H 1.6956 2.0098 -1.4139
C 0.5154 1.0491 0.7602
C -3.7896 -1.7737 -2.4474
H -1.6835 -0.2621 -2.4808
Cl 1.0090 0.7470 3.6938
C 3.7258 3.0261 1.6957
H -1.5080 -3.8292 0.7020
C -1.5312 -2.8818 -1.8171
C 4.1780 3.0854 4.0729
C 2.5654 2.2033 1.8708
H -3.4153 -1.6616 -3.4701
C 4.1293 3.4346 0.4004
H 0.0671 -4.3912 -1.8668
C -3.0548 -2.9437 -1.7929
C -1.6135 0.2421 -0.3912
C 3.4147 3.0552 -0.6954
H -2.4031 1.2735 -2.0791
C 2.2976 1.8239 3.2253
H 5.0140 4.0498 0.3085
C -0.6734 -3.6026 0.0374
H 3.7192 3.3570 -1.6875
H 0.2580 -3.8162 0.5581
C -0.2439 0.9083 -0.5520
C 4.5031 3.4529 2.7982
H -4.8426 -2.0510 -2.5381
C 1.8010 1.8487 0.6987
H 0.1457 -1.8412 -0.9072
H -1.0431 -1.0846 1.2087
H -0.1522 1.5081 1.4906
C -2.3235 0.2360 -1.7468
C -0.8361 -2.2023 -0.5908
H 0.3474 0.3406 -1.2761

Rotational constants (GHz): 0.480, 0.109, 0.101

Br[C@H]1CO[C@@H](c2ccccc2)C1, C10H11BrO

23
C10H11BrO
H 0.5212 -1.7844 0.7656
O -0.7808 0.0435 1.7859
H -1.6916 1.6506 -0.9286
C -2.1400 -0.3608 1.6821
H 3.9008 -1.3406 -1.8364
Br -4.4053 -0.0189 -0.0602
H -2.9807 1.5669 1.1770
H 3.3702 1.0626 -2.0983
C 1.6453 0.9770 -0.8271
C 0.8314 0.1771 -0.0278
C 2.2404 -1.7160 -0.5268
H 1.4204 2.0310 -0.9345
C -1.6211 0.7596 -0.3104
H 2.4747 -2.7637 -0.4003
C 2.7447 0.4334 -1.4810
H -2.5918 -0.3213 2.6702
C 1.1379 -1.1722 0.1232
C -2.7437 0.6213 0.6972
H -1.5961 -0.1184 -0.9561
H -0.1701 1.7972 0.9194
C -0.3929 0.7719 0.6116
C 3.0435 -0.9167 -1.3330
H -2.2164 -1.3789 1.2883

Rotational constants (GHz): 1.883, 0.274, 0.269